Calculated enthalpies of isomers of C18H26BrClN2O (gas phase, 298.15 K, machine-learned potential, ±1.4 kJ/mol):

{"isomer": "Cc1cc(O[C@@H]2C[C@H]3C[C@@](Cl)(N(C)C)CC[C@@H]3C[C@@H]2Br)ccn1", "relative_enthalpy_kj_per_mol": 0.0}
{"isomer": "Cc1cc(O[C@@H]2C[C@@H]3C[C@@](Cl)(N(C)C)CC[C@H]3C[C@@H]2Br)ccn1", "relative_enthalpy_kj_per_mol": 1.2}
{"isomer": "Cc1cc(O[C@@H]2C[C@@H]3C[C@@](Cl)(N(C)C)CC[C@H]3C[C@H]2Br)ccn1", "relative_enthalpy_kj_per_mol": 2.5}
{"isomer": "Cc1cc(O[C@@H]2C[C@@H]3C[C@](Cl)(N(C)C)CC[C@@H]3C[C@H]2Br)ccn1", "relative_enthalpy_kj_per_mol": 28.0}